Conformers, computed (isolated molecules, atoms numbered as in the SMILES, hydrogens last, machine-learned potential, ±0.1 kcal/mol):

C=Cc1ccc(NC)cc1/C(=N\O)OC

conformer: shape | relative energy (kcal/mol)
1: C1-C2-C3-C4 10°; C5-C6-N7-C8 165°; C9-C10-C11-N12 -117°; C11-N12-O13-H26 -180°; C10-C11-O14-C15 -176° | 0.00
2: C1-C2-C3-C4 17°; C5-C6-N7-C8 164°; C9-C10-C11-N12 66°; C11-N12-O13-H26 176°; C10-C11-O14-C15 -179° | 0.15
3: C1-C2-C3-C4 21°; C5-C6-N7-C8 17°; C9-C10-C11-N12 113°; C11-N12-O13-H26 -179°; C10-C11-O14-C15 178° | 0.17
4: C1-C2-C3-C4 -150°; C5-C6-N7-C8 17°; C9-C10-C11-N12 67°; C11-N12-O13-H26 176°; C10-C11-O14-C15 -175° | 1.09
5: C1-C2-C3-C4 143°; C5-C6-N7-C8 17°; C9-C10-C11-N12 108°; C11-N12-O13-H26 178°; C10-C11-O14-C15 178° | 1.44

C=Cc1ccc(NC=O)o1

1: C1-C2-C3-C4 180°; C5-C6-N7-C8 0°; C6-N7-C8-O9 0° | 0.00
2: C1-C2-C3-C4 -1°; C5-C6-N7-C8 0°; C6-N7-C8-O9 0° | 1.54
3: C1-C2-C3-C4 -180°; C5-C6-N7-C8 180°; C6-N7-C8-O9 -179° | 1.98
4: C1-C2-C3-C4 -180°; C5-C6-N7-C8 0°; C6-N7-C8-O9 -180° | 2.01
5: C1-C2-C3-C4 -1°; C5-C6-N7-C8 178°; C6-N7-C8-O9 -180° | 3.59

C=Cc1ccc(NN)c(NC(=O)[C@@H]2CCNCO2)n1

1: C1-C2-C3-C4 179°; C5-C6-N7-N8 13°; C6-N7-N8-H26 96°; C6-C9-N10-C11 48°; C9-N10-C11-O12 -10°; C11 on C13 equatorial; hydrogen bond N7-H···O12 1.82 Å; hydrogen bond N10-H···O18 2.04 Å | 0.00
2: C1-C2-C3-C4 3°; C5-C6-N7-N8 -13°; C6-N7-N8-H26 -97°; C6-C9-N10-C11 -47°; C9-N10-C11-O12 9°; C11 on C13 equatorial; hydrogen bond N7-H···O12 1.82 Å; hydrogen bond N10-H···O18 2.05 Å | 0.65
3: C1-C2-C3-C4 -178°; C5-C6-N7-N8 13°; C6-N7-N8-H26 -76°; C6-C9-N10-C11 49°; C9-N10-C11-O12 -9°; C11 on C13 equatorial; hydrogen bond N7-H···O12 1.85 Å; hydrogen bond N10-H···O18 2.04 Å | 0.84
4: C1-C2-C3-C4 -3°; C5-C6-N7-N8 13°; C6-N7-N8-H26 -76°; C6-C9-N10-C11 48°; C9-N10-C11-O12 -10°; C11 on C13 equatorial; hydrogen bond N7-H···O12 1.84 Å; hydrogen bond N10-H···O18 2.05 Å | 1.56
5: C1-C2-C3-C4 0°; C5-C6-N7-N8 14°; C6-N7-N8-H26 96°; C6-C9-N10-C11 47°; C9-N10-C11-O12 -8°; C11 on C13 equatorial; hydrogen bond N7-H···O12 1.82 Å; hydrogen bond N10-H···O18 2.05 Å | 3.89